Conformers (calculated, isolated molecules, atoms numbered as in the SMILES, hydrogens last, ±0.4 kJ/mol)

CP(C)[C@@]1(S)C[C@@H]1[N+](=O)[O-]:

conformer: shape, energy above the lowest (kJ/mol)
1: C1-P2-C4-S5 -51°; P2-C4-S5-H17 -72°; C6-C7-N8-O9 11°, 0.00
2: C1-P2-C4-S5 -54°; P2-C4-S5-H17 174°; C6-C7-N8-O9 170°, 2.37
3: C1-P2-C4-S5 -53°; P2-C4-S5-H17 106°; C6-C7-N8-O9 -176°, 5.18
4: C1-P2-C4-S5 -179°; P2-C4-S5-H17 -54°; C6-C7-N8-O9 -1°, 8.65
5: C1-P2-C4-S5 72°; P2-C4-S5-H17 -74°; C6-C7-N8-O9 7°, 10.29

CP(C)[C@@]1(S)C[C@H]1[N+](=O)[O-]:

1: C1-P2-C4-S5 50°; P2-C4-S5-H17 -73°; C6-C7-N8-O9 -19°, 0.00
2: C1-P2-C4-S5 -52°; P2-C4-S5-H17 80°; C6-C7-N8-O9 -15°, 1.93
3: C1-P2-C4-S5 -175°; P2-C4-S5-H17 -60°; C6-C7-N8-O9 -24°, 11.37
4: C1-P2-C4-S5 71°; P2-C4-S5-H17 62°; C6-C7-N8-O9 -22°, 12.78
5: C1-P2-C4-S5 -74°; P2-C4-S5-H17 85°; C6-C7-N8-O9 153°, 17.29